Vibrations (calculated, gas phase, harmonic):

CC(=O)N[C@H]1C(=O)OC[C@H]1[SiH3], C6H11NO3Si:

Harmonic vibrations (cm^-1): 19, 63, 80, 85, 130, 153, 175, 206, 252, 262, 349, 470, 510, 521, 537, 593, 635, 655, 667, 688, 746, 805, 882, 936, 943, 960, 968, 984, 1012, 1023, 1061, 1065, 1085, 1170, 1210, 1221, 1231, 1252, 1283, 1330, 1368, 1406, 1413, 1480, 1493, 1534, 1538, 1749, 1844, 2248, 2253, 2279, 3008, 3058, 3060, 3101, 3126, 3141, 3158, 3597
Zero-point energy: 4.592 eV
Entropy at 298.15 K (vibrations below 60 cm^-1 counted as 60): 457.9 J/(mol K)
Rotational constants (GHz): 1.366, 0.753, 0.599

CC(=O)N[C@H]1C(=O)OC[C@@H]1[SiH3], C6H11NO3Si:

Harmonic vibrations (cm^-1): 41, 56, 89, 95, 134, 183, 205, 248, 267, 286, 345, 379, 503, 518, 535, 603, 632, 657, 665, 684, 727, 828, 895, 931, 936, 960, 987, 1003, 1018, 1042, 1060, 1064, 1104, 1190, 1197, 1229, 1236, 1270, 1302, 1333, 1384, 1407, 1414, 1477, 1495, 1525, 1546, 1735, 1841, 2208, 2274, 2301, 2998, 3040, 3055, 3058, 3135, 3150, 3167, 3600
Zero-point energy: 4.603 eV
Entropy at 298.15 K (vibrations below 60 cm^-1 counted as 60): 453.1 J/(mol K)
Rotational constants (GHz): 1.166, 0.861, 0.516